**Torsional profiles of C#CC[C@@H]1CO1 (computed, isolated molecules, the rest relaxed at each angle, atoms numbered as in the SMILES, hydrogens last, from a machine-learned potential, ±0.004 eV)**

| C2-C3-C4-C5 angle (degrees) | torsional energy (eV) |
| --- | --- |
| -150 | 0.116 |
| -120 | 0.035 |
| -90 | 0.000 |
| -60 | 0.066 |
| -30 | 0.113 |
| 0 | 0.047 |
| 30 | 0.029 |
| 60 | 0.132 |
| 90 | 0.200 |
| 120 | 0.095 |
| 150 | 0.029 |
| 180 | 0.080 |